**Acidities of NC(=O)c1c[nH]c(N)n1 (computed, gas phase, 298.15 K, ±2 kJ/mol)**

| ion formed | atom | deprotonation enthalpy (kJ/mol) |
| --- | --- | --- |
| NC(=O)c1c[n-]c(N)n1 | N | 1414 |
| [NH-]c1nc(C(N)=O)c[nH]1 | N | 1477 |
| [NH-]C(=O)c1c[nH]c(N)n1 | N | 1541 |